# Calculated enthalpies of homolysis (isolated molecules, 298.15 K, machine-learned potential, ±0.6 kcal/mol)

## CC(=O)NCOc1cccc(S)c1

bond: radicals formed | enthalpy of homolysis (kcal/mol)
- C-C: [CH3] + O=[C]NCOc1cccc(S)c1 | 89.8
- C-N: C[C]=O + [NH]COc1cccc(S)c1 | 97.8
- C-N: CC([NH])=O + [CH2]Oc1cccc(S)c1 | 97.6
- C-O: [CH2]NC(C)=O + [O]c1cccc(S)c1 | 64.6
- C-O: CC(=O)NC[O] + Sc1c[c]ccc1 | 102.9
- C-S: CC(=O)NCOc1c[c]ccc1 + [SH] | 88.5
- C-H: [CH2]C(=O)NCOc1cccc(S)c1 + [H] | 98.7
- N-H: CC(=O)[N]COc1cccc(S)c1 + [H] | 109.9
- C-H: CC(=O)N[CH]Oc1cccc(S)c1 + [H] | 96.5
- C-H: CC(=O)NCOc1[c]ccc(S)c1 + [H] | 115.2
- C-H: CC(=O)NCOc1c[c]cc(S)c1 + [H] | 112.6
- C-H: CC(=O)NCOc1cc[c]c(S)c1 + [H] | 114.3
- S-H: CC(=O)NCOc1cccc([S])c1 + [H] | 81.6
- C-H: CC(=O)NCOc1[c]c(S)ccc1 + [H] | 112.6

## CC(=O)Nc1cccc(OCC(=O)O)c1

- C-C: [CH3] + O=[C]Nc1cccc(OCC(=O)O)c1 | 88.1
- C-N: C[C]=O + [NH]c1cccc(OCC(=O)O)c1 | 83.4
- C-N: CC([NH])=O + O=C(O)COc1c[c]ccc1 | 110.8
- C-O: CC(=O)Nc1c[c]ccc1 + [O]CC(=O)O | 102.6
- C-O: CC(=O)Nc1cccc([O])c1 + [CH2]C(=O)O | 60.3
- C-C: [CH2]Oc1cccc(NC(C)=O)c1 + O=[C]O | 87.6
- C-O: CC(=O)Nc1cccc(OC[C]=O)c1 + [OH] | 108.5
- C-H: [CH2]C(=O)Nc1cccc(OCC(=O)O)c1 + [H] | 99.1
- N-H: CC(=O)[N]c1cccc(OCC(=O)O)c1 + [H] | 96.1
- C-H: CC(=O)Nc1[c]ccc(OCC(=O)O)c1 + [H] | 114.1
- C-H: CC(=O)Nc1c[c]cc(OCC(=O)O)c1 + [H] | 112.9
- C-H: CC(=O)Nc1cc[c]c(OCC(=O)O)c1 + [H] | 114.6
- C-H: CC(=O)Nc1cccc(O[CH]C(=O)O)c1 + [H] | 89.4
- O-H: CC(=O)Nc1cccc(OCC([O])=O)c1 + [H] | 110.8
- C-H: CC(=O)Nc1[c]c(OCC(=O)O)ccc1 + [H] | 111.8

## CC(=O)Nc1cccc(OCC(C)C)c1

- C-C: [CH3] + CC(C)COc1cccc(N[C]=O)c1 | 87.8
- C-N: C[C]=O + CC(C)COc1cccc([NH])c1 | 83.0
- C-N: CC([NH])=O + CC(C)COc1c[c]ccc1 | 110.2
- C-O: CC(=O)Nc1c[c]ccc1 + CC(C)C[O] | 102.7
- C-O: CC(=O)Nc1cccc([O])c1 + [CH2]C(C)C | 68.8
- C-C: [CH2]Oc1cccc(NC(C)=O)c1 + C[CH]C | 87.5
- C-C: C[CH]COc1cccc(NC(C)=O)c1 + [CH3] | 89.3
- C-H: [CH2]C(=O)Nc1cccc(OCC(C)C)c1 + [H] | 98.8
- N-H: CC(=O)[N]c1cccc(OCC(C)C)c1 + [H] | 95.8
- C-H: CC(=O)Nc1[c]ccc(OCC(C)C)c1 + [H] | 114.0
- C-H: CC(=O)Nc1c[c]cc(OCC(C)C)c1 + [H] | 112.7
- C-H: CC(=O)Nc1cc[c]c(OCC(C)C)c1 + [H] | 114.2
- C-H: CC(=O)Nc1cccc(O[CH]C(C)C)c1 + [H] | 97.2
- C-H: C[C](C)COc1cccc(NC(C)=O)c1 + [H] | 97.0
- C-H: [CH2]C(C)COc1cccc(NC(C)=O)c1 + [H] | 101.8
- C-H: CC(=O)Nc1[c]c(OCC(C)C)ccc1 + [H] | 112.2

## CC(=O)Nc1cccc(OCC(F)(F)F)c1

- C-C: [CH3] + O=[C]Nc1cccc(OCC(F)(F)F)c1 | 88.5
- C-N: C[C]=O + [NH]c1cccc(OCC(F)(F)F)c1 | 83.7
- C-N: CC([NH])=O + FC(F)(F)COc1c[c]ccc1 | 110.9
- C-O: CC(=O)Nc1c[c]ccc1 + [O]CC(F)(F)F | 102.8
- C-O: CC(=O)Nc1cccc([O])c1 + [CH2]C(F)(F)F | 66.6
- C-C: [CH2]Oc1cccc(NC(C)=O)c1 + F[C](F)F | 95.6
- C-F: CC(=O)Nc1cccc(OC[C](F)F)c1 + [F] | 127.2
- C-H: [CH2]C(=O)Nc1cccc(OCC(F)(F)F)c1 + [H] | 97.9
- N-H: CC(=O)[N]c1cccc(OCC(F)(F)F)c1 + [H] | 96.8
- C-H: CC(=O)Nc1[c]ccc(OCC(F)(F)F)c1 + [H] | 114.2
- C-H: CC(=O)Nc1c[c]cc(OCC(F)(F)F)c1 + [H] | 113.1
- C-H: CC(=O)Nc1cc[c]c(OCC(F)(F)F)c1 + [H] | 114.5
- C-H: CC(=O)Nc1cccc(O[CH]C(F)(F)F)c1 + [H] | 97.7
- C-H: CC(=O)Nc1[c]c(OCC(F)(F)F)ccc1 + [H] | 112.3